Reaction enthalpies from bond strengths, computed (isolated molecules, 298.15 K, bond dissociation enthalpies in kJ/mol, ±1.9 kJ/mol)

OCC1CCCN1 + hydrogen sulfide (S) → OCS + pyrrolidine (C1CCNC1)
Broken: C-C in OCC1CCCN1 342, S-H in hydrogen sulfide (S) 380
Formed: C-S in OCS 305, C-H in pyrrolidine (C1CCNC1) 379
ΔH = 722 - 684 = 38 kJ/mol